Reaction enthalpies from bond strengths (computed, gas phase, 298.15 K, bond dissociation enthalpies in kJ/mol, ±2 kJ/mol):

C=Cc1ccc2c(C(C)=O)c[nH]c2c1 + ammonia, N -> C=Cc1ccc2c(N)c[nH]c2c1 + acetaldehyde, CC=O: ΔH 79.3 kJ/mol
  broken: C-C in C=Cc1ccc2c(C(C)=O)c[nH]c2c1 449.5, N-H in ammonia, N 448.6
  formed: C-N in C=Cc1ccc2c(N)c[nH]c2c1 445.9, C-H in acetaldehyde, CC=O 372.9

C=Cc1ccc2c(C(N)=O)c[nH]c2c1 + hydrogen, [H][H] -> ethylene, C=C + NC(=O)c1c[nH]c2ccccc12: ΔH -13.8 kJ/mol
  broken: C-C in C=Cc1ccc2c(C(N)=O)c[nH]c2c1 486.6, H-H in hydrogen, [H][H] 435.4
  formed: C-H in ethylene, C=C 462.1, C-H in NC(=O)c1c[nH]c2ccccc12 473.7